## Bonds broken and formed (calculated, isolated molecules, 298.15 K, bond dissociation enthalpies in kJ/mol, from a machine-learned potential, ±2 kJ/mol)

COC(=O)c1cccc(C(C)=O)c1 + C → CC(=O)c1cccc(C(C)=O)c1 + CO
Broken: C-O in COC(=O)c1cccc(C(C)=O)c1 423, C-H in C 438
Formed: C-C in CC(=O)c1cccc(C(C)=O)c1 357, O-H in CO 438
ΔH = 861 - 795 = 66 kJ/mol